Effects of one substituent, calculated (isolated molecules, 298.15 K, ±0.02 eV)

**Bond dissociation enthalpy**

| substituent | molecule | product | bond dissociation enthalpy (eV) |
| --- | --- | --- | --- |
| cyclobutyl | C=CC(OC(=O)CCC)C1CCC1 | C=C[C](OC(=O)CCC)C1CCC1 + [H] | 3.664 |
| acetyl | C=CC(OC(=O)CCC)C(C)=O | C=C[C](OC(=O)CCC)C(C)=O + [H] | 3.495 |
| trifluoromethyl | C=CC(OC(=O)CCC)C(F)(F)F | C=C[C](OC(=O)CCC)C(F)(F)F + [H] | 3.802 |
| hydroxymethyl | C=CC(CO)OC(=O)CCC | C=C[C](CO)OC(=O)CCC + [H] | 3.657 |
| ethyl | C=CC(CC)OC(=O)CCC | C=C[C](CC)OC(=O)CCC + [H] | 3.731 |
| methoxymethyl | C=CC(COC)OC(=O)CCC | C=C[C](COC)OC(=O)CCC + [H] | 3.708 |
| H | C=CCOC(=O)CCC | C=C[CH]OC(=O)CCC + [H] | 3.603 |

| substituent | molecule | product | bond dissociation enthalpy (eV) |
| --- | --- | --- | --- |
| nitro | C=C(C)C(C[N+](=O)[O-])OC(C)=O | C=C(C)[CH]OC(C)=O + [CH2][N+](=O)[O-] | 3.249 |
| methoxycarbonyl | C=C(C)C(CC(=O)OC)OC(C)=O | C=C(C)[CH]OC(C)=O + [CH2]C(=O)OC | 3.118 |
| H | C=C(C)C(C)OC(C)=O | C=C(C)[CH]OC(C)=O + [CH3] | 3.297 |
| carboxy | C=C(C)C(CC(=O)O)OC(C)=O | C=C(C)[CH]OC(C)=O + [CH2]C(=O)O | 3.110 |
| isopropyl | C=C(C)C(CC(C)C)OC(C)=O | C=C(C)[CH]OC(C)=O + [CH2]C(C)C | 3.291 |
| dihydroxyboryl | C=C(C)C(CB(O)O)OC(C)=O | C=C(C)[CH]OC(C)=O + [CH2]B(O)O | 3.218 |

**Deprotonation enthalpy**

| substituent | molecule | product | deprotonation enthalpy (eV) |
| --- | --- | --- | --- |
| 4-methylphenyl | Cc1ccc(CC(=O)CC#N)cc1 | Cc1ccc(CC(=O)[CH-]C#N)cc1 | 14.510 |
| dimethylamino | CN(C)CC(=O)CC#N | CN(C)CC(=O)[CH-]C#N | 14.585 |
| hydroxy | N#CCC(=O)CO | N#C[CH-]C(=O)CO | 14.218 |
| amino | N#CCC(=O)CN | N#C[CH-]C(=O)CN | 14.466 |
| carboxy | N#CCC(=O)CC(=O)O | N#C[CH-]C(=O)CC(=O)O | 13.790 |
| azidocarbonyl | N#CCC(=O)CC(=O)N=[N+]=[N-] | N#C[CH-]C(=O)CC(=O)N=[N+]=[N-] | 14.216 |
| mercapto | N#CCC(=O)CS | N#C[CH-]C(=O)CS | 14.388 |
| methyl | CCC(=O)CC#N | CCC(=O)[CH-]C#N | 14.635 |